Computed tautomers (gas phase, 298.15 K, ±0.016 to 0.03 eV)

tautomer A: tautomer B, ΔH (A to B) (eV), ΔG (A to B) (eV)
Oc1ncc(F)cn1: O=c1ncc(F)c[nH]1, 0.232, 0.217
N=C(Cc1ccncc1)c1ccc([N+](=O)[O-])cc1: N=C(C=C1C=CNC=C1)c1ccc([N+](=O)[O-])cc1, 0.583, 0.595
N=C(Cc1ccncc1)c1ccc([N+](=O)[O-])cc1: NC(=Cc1ccncc1)c1ccc([N+](=O)[O-])cc1, -0.048, -0.034
CC#Cc1cc(N)on1: CC#Cc1cc(=N)o[nH]1, 0.677, 0.685
CC#Cc1cc(N)on1: CC#CC1=NOC(=N)C1, 0.364, 0.362